**Computed conformers of CC(=O)[C@H]1CC[C@H](O)SC1 (gas phase, atoms numbered as in the SMILES, hydrogens last, ±0.1 kcal/mol)**

conformer,shape,ΔE (kcal/mol)
1,C1-C2-C4-C5 37°; C6-C7-O8-H20 -171°; C2 on C4 axial; O8 on C7 axial,0.00
2,C1-C2-C4-C5 88°; C6-C7-O8-H20 178°; C2 on C4 equatorial; O8 on C7 equatorial,0.93
3,C1-C2-C4-C5 88°; C6-C7-O8-H20 -61°; C2 on C4 equatorial; O8 on C7 equatorial,1.27
4,C1-C2-C4-C5 66°; C6-C7-O8-H20 -169°,2.24